Calculated positions (Å) and forces (eV/Å, ±0.009), distorted molecules. Atoms in the order of the SMILES, hydrogens last

**C[Si](C)(C)[C@@H]1N[C@@H]1O**

Energy above the relaxed shape: 0.435 eV

atom  x (Å)   y (Å)   z (Å)   Fx (eV/Å)  Fy (eV/Å)  Fz (eV/Å)
C1    0.018   0.891   2.156   0.552      -0.680     0.067
Si2   0.095   -0.183  0.624   0.100      -0.683     0.668
C3    1.430   -1.505  0.832   -2.327     -1.154     0.158
C4    -1.568  -1.015  0.346   -0.233     1.262      0.220
C5    0.607   0.913   -0.773  -0.827     0.056      -2.032
N6    -0.516  1.686   -1.464  0.709      -2.062     -0.444
C7    0.276   0.626   -2.252  -2.757     1.313      4.709
O8    -0.449  -0.450  -2.663  -0.188     -0.658     -0.380
H9    -0.207  0.287   3.040   -0.042     0.080      -0.097
H10   0.981   1.380   2.338   -0.200     0.045      -0.063
H11   -0.752  1.625   2.033   -0.392     0.561      0.044
H12   2.349   -1.073  1.034   1.941      0.814      0.236
H13   1.478   -2.117  -0.077  0.134      0.108      0.192
H14   1.197   -2.185  1.691   0.064      0.511      -0.691
H15   -1.495  -1.746  -0.432  -0.017     -0.567     -0.412
H16   -2.306  -0.241  0.031   0.366      -0.522     0.248
H17   -1.927  -1.485  1.267   0.063      0.052      -0.181
H18   1.534   1.449   -0.660  0.299      0.204      0.106
H19   -0.279  2.631   -1.712  0.477      0.213      -0.123
H20   0.900   1.016   -2.940  2.007      0.883      -2.273
H21   -1.335  -0.412  -2.285  0.269      0.224      0.048

**CC(=O)NCC(=O)C(=O)Cc1ccc(F)cc1**

Energy above the relaxed shape: 5.102 eV

atom  x (Å)   y (Å)   z (Å)   Fx (eV/Å)  Fy (eV/Å)  Fz (eV/Å)
C1    2.696   0.546   0.065   1.832      5.106      -5.360
C2    1.528   1.265   -0.672  7.075      -3.001     -3.030
O3    0.904   1.940   0.012   -5.366     4.011      2.577
N4    1.595   1.311   -2.100  -3.221     2.076      4.546
C5    0.488   1.994   -2.746  -1.086     -7.696     -0.090
C6    -0.866  1.828   -2.087  1.848      -5.458     2.050
O7    -1.822  2.486   -2.078  -2.192     2.901      -0.721
C8    -1.058  0.393   -1.293  0.354      -1.129     -0.774
O9    -0.638  -0.674  -1.690  0.942      0.504      -1.513
C10   -1.892  0.258   -0.076  9.523      6.361      4.243
C11   -1.413  -0.732  0.902   2.228      2.968      -0.046
C12   -0.415  -0.303  1.885   -3.632     -0.928     -1.397
C13   -0.059  -1.229  2.794   2.771      0.549      2.629
C14   -0.400  -2.543  2.636   -0.247     -1.485     -0.274
F15   0.118   -3.418  3.554   -0.661     0.292      -0.783
C16   -1.207  -2.952  1.577   -0.337     -2.497     0.418
C17   -1.712  -2.013  0.671   3.536      -0.281     5.578
H18   3.403   0.161   -0.634  0.795      -0.193     -0.395
H19   3.172   1.140   0.819   0.193      1.159      -0.226
H20   2.397   -0.167  0.580   -3.353     -6.844     4.290
H21   2.162   0.706   -2.542  1.754      -2.473     -1.759
H22   0.436   1.623   -3.744  -0.209     0.111      -0.836
H23   0.661   2.897   -2.667  1.614      9.052      -0.101
H24   -1.736  1.423   0.410   -0.662     -2.966     -0.839
H25   -2.776  0.263   -0.290  -10.036    -0.419     -2.388
H26   -0.315  0.723   2.108   0.481      0.964      -0.272
H27   0.618   -0.934  3.674   -1.150     -0.617     -1.384
H28   -1.530  -4.041  1.442   0.816      1.638      0.436
H29   -2.271  -2.308  -0.050  -3.609     -1.705     -4.579

**COc1ccc(/C=C\C(C)=O)cc1**

Energy above the relaxed shape: 5.419 eV

atom  x (Å)   y (Å)   z (Å)   Fx (eV/Å)  Fy (eV/Å)  Fz (eV/Å)
C1    2.242   -2.842  2.681   -0.226     -3.309     9.098
O2    1.916   -3.147  1.513   -2.473     -1.357     -7.825
C3    1.211   -2.221  0.799   -1.109     -2.006     -4.021
C4    0.756   -2.594  -0.625  0.297      7.553      5.553
C5    0.244   -1.443  -1.364  -0.487     -6.776     -1.178
C6    -0.239  -0.324  -0.828  2.276      3.313      3.702
C7    -0.807  0.689   -1.742  4.526      -11.968    1.513
C8    -1.270  1.786   -1.699  -6.307     12.965     -3.439
C9    -1.435  2.865   -0.628  -3.711     -2.898     -6.411
C10   -2.403  3.924   -0.939  6.969      4.202      0.174
O11   -0.868  2.724   0.348   3.625      0.435      6.820
C12   0.306   -0.064  0.525   -4.455     5.566      -2.167
C13   0.895   -0.963  1.292   2.049      -1.125     1.959
H14   1.377   -2.709  3.401   0.533      0.286      -0.686
H15   2.783   -3.728  3.181   -0.679     0.908      -0.881
H16   2.897   -2.106  2.813   2.570      3.629      0.232
H17   1.101   -3.416  -1.048  1.229      -3.669     -1.878
H18   -0.091  -1.861  -2.345  0.371      1.231      0.263
H19   -0.877  0.083   -2.585  -0.428     -0.095     -2.222
H20   -1.753  2.122   -2.798  1.155      -0.510     2.935
H21   -2.352  4.655   -0.110  -0.095     -0.271     -0.459
H22   -1.823  4.428   -1.872  -1.303     -0.645     1.923
H23   -3.316  3.865   -1.256  -5.223     -1.571     -1.725
H24   -0.003  1.078   0.931   1.257      -3.521     -0.945
H25   1.305   -0.623  2.251   -0.363     -0.369     -0.335

**C[SiH2]OCc1ccc(C)cc1**

Energy above the relaxed shape: 5.064 eV

atom  x (Å)   y (Å)   z (Å)   Fx (eV/Å)  Fy (eV/Å)  Fz (eV/Å)
C1    -1.935  -0.136  -1.832  0.714      -3.078     6.915
Si2   -2.824  0.898   -0.403  1.016      -0.816     -3.089
O3    -2.658  0.353   1.085   3.119      0.750      2.779
C4    -1.400  0.793   1.867   -0.191     -10.500    0.762
C5    -0.026  0.326   1.272   -2.603     0.639      -0.349
C6    0.744   1.294   0.590   0.512      -8.512     0.880
C7    1.782   0.733   -0.065  5.001      -0.313     -3.025
C8    2.156   -0.750  -0.320  -3.667     7.249      3.072
C9    3.405   -1.019  -0.997  -1.526     -8.338     3.597
C10   1.227   -1.483  0.410   4.720      0.225      -3.376
C11   0.278   -1.020  1.160   -5.929     0.465      3.433
H12   -0.825  0.045   -1.628  -1.435     -0.667     -0.761
H13   -2.297  0.154   -2.706  -1.202     1.239      -4.035
H14   -2.307  -1.299  -1.586  1.413      2.913      -0.861
H15   -2.289  2.230   -0.697  -0.061     0.531      0.461
H16   -4.230  0.771   -0.538  -1.206     0.192      -0.412
H17   -1.528  0.229   2.933   0.127      1.320      -2.540
H18   -1.380  1.718   2.047   -0.365     7.463      0.948
H19   0.380   2.154   0.742   -1.379     7.032      0.279
H20   2.585   1.452   -0.444  -1.174     -0.891     0.072
H21   3.166   -2.082  -1.464  1.113      2.396      -0.380
H22   4.144   -1.377  -0.210  -0.606     0.605      -0.657
H23   3.823   -0.265  -1.451  1.814      3.617      -3.244
H24   1.470   -2.438  0.367   0.174      -4.799     0.127
H25   -0.499  -1.757  1.613   1.620      1.278      -0.596

**CC(=O)Oc1ccc(C(F)F)cc1**

Energy above the relaxed shape: 0.204 eV

atom  x (Å)   y (Å)   z (Å)   Fx (eV/Å)  Fy (eV/Å)  Fz (eV/Å)
C1    2.605   3.205   0.004   1.127      0.485      0.766
C2    1.493   2.312   0.383   0.479      -0.862     -1.227
O3    0.701   2.483   1.235   -1.168     0.407      1.445
O4    1.477   1.202   -0.428  1.138      0.816      -0.284
C5    0.516   0.259   -0.257  -1.058     0.315      -0.066
C6    0.922   -1.027  -0.024  -0.059     -0.982     0.181
C7    -0.053  -2.026  0.088   1.090      0.696      -0.076
C8    -1.383  -1.725  -0.024  -1.139     -0.558     0.237
C9    -2.427  -2.817  0.170   1.554      1.024      -1.327
F10   -1.874  -3.996  -0.191  -0.271     -0.462     -0.060
F11   -3.484  -2.558  -0.618  -0.515     -0.208     -0.377
C12   -1.802  -0.434  -0.265  0.948      1.515      -0.288
C13   -0.829  0.593   -0.404  -1.091     -0.604     0.321
H14   3.578   2.680   0.092   -0.603     0.272      0.041
H15   2.517   3.510   -1.019  -0.140     0.132      -0.582
H16   2.591   4.094   0.658   0.066      -0.520     -0.342
H17   1.983   -1.255  0.074   -0.332     0.066      -0.065
H18   0.254   -3.027  0.235   0.220      -0.813     0.194
H19   -2.777  -2.891  1.153   -0.484     -0.253     1.505
H20   -2.853  -0.210  -0.376  0.028      0.060      0.034
H21   -1.138  1.632   -0.555  0.215      -0.528     -0.032

**C=C[C@@H](Cc1ccccc1)S/C=C\[S@@](C)=O**

Energy above the relaxed shape: 0.970 eV

atom  x (Å)   y (Å)   z (Å)   Fx (eV/Å)  Fy (eV/Å)  Fz (eV/Å)
C1    -2.425  -1.495  -3.421  -4.599     -2.568     -1.658
C2    -1.256  -1.054  -3.213  4.610      2.811      1.178
C3    -0.818  -0.209  -1.974  -0.648     -2.758     -0.553
C4    -1.951  0.063   -0.992  -0.858     -0.950     -0.062
C5    -1.450  0.832   0.173   0.047      -1.631     2.445
C6    -1.130  2.153   0.129   0.028      2.355      -2.067
C7    -0.566  2.878   1.175   -0.227     -1.100     0.572
C8    -0.333  2.199   2.393   -0.535     1.289      -2.540
C9    -0.656  0.889   2.500   -0.888     -1.262     -1.162
C10   -1.224  0.198   1.423   -0.250     -0.701     -0.460
S11   0.551   -1.204  -1.199  -0.328     0.440      -0.255
C12   1.509   0.100   -0.530  -0.538     -1.776     1.068
C13   2.132   -0.015  0.637   0.015      -0.401     0.603
S14   1.921   -1.395  1.767   1.243      1.160      1.598
C15   3.483   -2.202  1.259   -2.156     -2.521     2.210
O16   2.185   -0.830  3.179   -0.469     -0.855     -2.248
H17   -2.654  -2.072  -4.374  0.230      0.842      1.381
H18   -3.252  -1.404  -2.700  0.477      -0.002     -0.455
H19   -0.460  -1.144  -3.967  -0.387     -0.135     0.390
H20   -0.341  0.671   -2.304  0.434      1.198      -0.431
H21   -2.732  0.668   -1.509  0.362      -0.578     0.213
H22   -2.397  -0.952  -0.648  0.637      1.768      -0.581
H23   -1.342  2.684   -0.840  0.292      -0.362     0.973
H24   -0.357  3.927   1.050   0.069      0.090      0.079
H25   0.030   2.739   3.187   0.937      0.980      1.783
H26   -0.496  0.372   3.396   0.248      -0.624     1.130
H27   -1.491  -0.879  1.541   0.287      0.983      -0.110
H28   1.545   0.986   -1.059  0.222      1.631      -1.185
H29   2.775   0.742   1.047   0.145      0.306      0.114
H30   3.366   -2.538  0.267   0.007      -0.282     -1.250
H31   4.298   -1.597  1.429   1.606      1.526      0.217
H32   3.551   -3.108  1.951   -0.013     1.123      -0.933